# Calculated reaction enthalpies from bond strengths (gas phase, 298.15 K, bond dissociation enthalpies in kJ/mol, machine-learned potential, ±1.9 kJ/mol)

N#Cc1nnc[nH]1 + N → N#CN + c1nnc[nH]1; broken C-C in N#Cc1nnc[nH]1 561.4, N-H in N 448.6; formed C-N in N#CN 489.3, C-H in c1nnc[nH]1 497.0; ΔH 1010.0 - 986.3 = 23.7 kJ/mol